Conformers (calculated, isolated molecules, atoms numbered as in the SMILES, hydrogens last, from a machine-learned potential, ±0.1 kcal/mol)

CS[C@H]1CC[C@@]1(P(C)C)C(F)(F)F:

conformer: shape | relative energy (kcal/mol)
1: C1-S2-C3-C4 174°; C5-C6-P7-C8 162°; C5-C6-C10-F11 166° | 0.00
2: C1-S2-C3-C4 174°; C5-C6-P7-C8 -54°; C5-C6-C10-F11 169° | 0.02
3: C1-S2-C3-C4 71°; C5-C6-P7-C8 94°; C5-C6-C10-F11 51° | 0.66
4: C1-S2-C3-C4 71°; C5-C6-P7-C8 -148°; C5-C6-C10-F11 -69° | 1.06
5: C1-S2-C3-C4 169°; C5-C6-P7-C8 -158°; C5-C6-C10-F11 169° | 1.10

CS[C@H]1CC[C@H]1/C=N/c1ncon1:

1: C1-S2-C3-C4 -174°; C5-C6-C7-N8 -145°; C7-N8-C9-N10 -6° | 0.00
2: C1-S2-C3-C4 -177°; C5-C6-C7-N8 -129°; C7-N8-C9-N10 11° | 0.61
3: C1-S2-C3-C4 -46°; C5-C6-C7-N8 -5°; C7-N8-C9-N10 -9° | 0.72
4: C1-S2-C3-C4 -41°; C5-C6-C7-N8 -4°; C7-N8-C9-N10 5° | 1.03

CS[C@H]1CC[C@@H]1/C=N\c1ncon1:

1: C1-S2-C3-C4 -60°; C5-C6-C7-N8 -171°; C7-N8-C9-N10 127° | 0.00
2: C1-S2-C3-C4 -178°; C5-C6-C7-N8 138°; C7-N8-C9-N10 -72° | 0.10
3: C1-S2-C3-C4 -173°; C5-C6-C7-N8 116°; C7-N8-C9-N10 -52° | 0.56
4: C1-S2-C3-C4 -53°; C5-C6-C7-N8 -177°; C7-N8-C9-N10 -49° | 1.02
5: C1-S2-C3-C4 75°; C5-C6-C7-N8 44°; C7-N8-C9-N10 53° | 1.34